Distorted molecules: calculated positions (pm) and forces (nN, ±0.014); atoms in the order of the SMILES, hydrogens last

C#CC[C@H](/C=C/OC(C)=O)OC=C

Energy above the relaxed shape: 1340 zJ

25
positions, forces
C 221.0 7.7 -389.6 -17.984 6.694 12.270
C 119.7 60.7 -297.4 13.756 -7.528 -12.562
C -12.1 78.1 -250.1 -0.832 9.974 0.755
C -6.3 111.9 -98.7 -0.231 8.045 -7.652
C 48.0 3.1 -34.3 4.312 -2.910 1.275
C -26.6 -48.4 55.2 14.965 -10.981 1.169
O 27.5 -193.6 114.9 -0.021 7.509 -2.222
C -45.1 -234.1 213.6 -11.952 -4.605 -0.210
C 8.3 -373.3 260.2 4.176 5.584 5.013
O -173.0 -202.8 230.3 9.402 -0.526 -0.006
O -143.9 163.8 -70.8 5.968 -3.025 0.756
C -144.1 233.8 44.6 15.571 -1.750 2.225
C -38.8 282.8 128.1 -0.596 -9.198 -8.664
H 317.9 0.5 -408.7 6.148 -0.422 -1.297
H -86.7 11.7 -270.8 -2.640 -3.292 -1.318
H -47.3 192.5 -287.7 0.876 -4.930 0.530
H 80.2 194.4 -109.0 -3.614 -1.328 1.827
H 148.4 -29.4 -71.4 -1.719 0.237 1.209
H -115.5 -38.9 71.8 -15.399 2.044 3.967
H -31.5 -404.3 360.4 -1.134 -0.674 -2.787
H 28.1 -437.2 173.7 -0.462 -0.126 1.105
H 109.0 -333.3 309.0 -1.636 -2.024 -2.411
H -224.3 278.6 45.5 -13.403 6.966 1.421
H -77.1 352.0 189.7 -0.485 3.559 4.183
H 64.2 229.6 115.9 -3.068 2.709 1.423

O=C(O)NC(=S)NC1CC1

Energy above the relaxed shape: 269 zJ

18
positions, forces
O -106.6 -99.5 -213.3 -1.716 -0.742 1.915
C -208.1 -81.1 -144.7 3.261 2.462 -1.846
O -328.6 -81.4 -193.5 -2.474 -3.891 -7.228
N -219.4 -31.5 -22.2 8.910 0.814 4.122
C -109.4 1.9 77.4 2.973 -5.723 -13.578
S -146.1 41.7 219.0 -1.631 2.763 8.010
N 16.0 -26.6 18.5 -3.311 1.055 0.826
C 131.2 -6.1 96.7 2.261 -1.575 -1.542
C 191.5 126.0 107.0 -2.171 4.440 -2.416
C 261.7 25.4 16.4 1.163 -1.061 5.064
H -315.6 -124.4 -288.0 -1.006 2.158 4.198
H -302.0 -13.8 21.2 -4.974 0.478 1.308
H 27.5 -61.1 -78.8 -1.387 0.613 1.585
H 141.6 -75.7 178.1 0.172 0.023 0.493
H 229.4 157.6 202.2 0.595 0.037 0.145
H 130.3 211.6 50.3 2.448 -3.161 2.167
H 250.2 45.0 -86.3 0.111 -0.096 -1.662
H 360.5 -21.3 55.8 -3.221 1.406 -1.561

C=C(C)/C=C\C=C\c1ccncc1

Energy above the relaxed shape: 1917 zJ

26
positions, forces
C -60.7 158.2 446.1 0.320 -2.089 -10.277
C -42.1 106.6 314.7 -8.639 13.739 2.982
C 24.4 -5.5 291.1 -9.229 -15.755 7.401
C -104.4 188.3 198.8 5.205 -7.517 5.581
C -98.1 151.7 74.0 0.115 3.997 -7.309
C -17.3 47.9 -10.3 -3.775 2.598 25.181
C -25.6 53.2 -127.1 1.000 -0.267 -25.887
C 28.6 -59.0 -218.0 -6.552 6.438 -2.973
C -4.2 -45.3 -355.5 3.522 6.930 -8.499
C 55.4 -123.9 -464.6 -3.689 -7.724 57.068
N 94.9 -242.1 -395.4 2.243 -0.700 -2.994
C 107.1 -265.8 -256.9 -2.168 2.336 -10.486
C 66.8 -176.6 -168.8 -4.042 0.930 -17.518
H -115.0 242.2 472.1 -1.304 2.250 0.656
H -21.8 89.5 505.8 2.319 -3.299 5.899
H 96.7 -4.8 235.4 12.645 0.560 -9.642
H 47.9 -57.5 383.4 1.199 0.381 0.616
H -41.7 -109.0 249.0 1.738 4.907 0.810
H -135.1 273.0 242.7 -3.090 5.110 0.570
H -147.0 239.9 10.1 1.663 -3.647 0.998
H 17.0 -33.9 46.5 0.944 -1.251 0.394
H -63.2 138.5 -188.1 -0.048 -1.104 1.335
H -23.8 63.7 -412.9 -0.542 -3.580 4.201
H 58.8 -119.6 -542.5 1.657 2.679 -43.351
H 151.6 -355.1 -245.9 2.003 -4.723 1.743
H 93.7 -175.9 -87.0 6.511 -1.202 23.506

CC#C/C=C/C(=O)OCc1ccc(OC)cc1

Energy above the relaxed shape: 62 zJ

31
positions, forces
C -183.0 637.6 276.8 -0.013 -0.018 -0.004
C -120.5 533.8 195.8 0.003 0.004 -0.001
C -68.3 447.4 129.3 0.007 -0.006 -0.006
C -8.5 348.0 47.4 0.009 -0.022 0.008
C 64.2 245.7 94.7 -0.023 0.044 0.009
C 121.8 147.6 0.6 -0.016 -0.016 -0.012
O 109.2 150.5 -119.5 0.007 0.004 -0.003
O 191.3 53.9 67.1 0.003 0.003 0.022
C 248.5 -50.9 -14.7 0.005 0.056 -0.102
C 150.0 -160.8 -39.9 0.397 0.526 0.009
C 130.6 -261.2 55.4 2.335 3.498 -0.653
C 40.0 -354.4 27.4 -1.928 -8.133 7.153
C -36.6 -364.8 -83.0 -1.284 1.138 -3.524
O -124.4 -467.8 -94.5 0.314 -0.011 0.520
C -201.9 -473.0 -212.7 0.013 0.023 -0.007
C -18.5 -265.8 -179.1 -0.307 0.067 -0.578
C 74.5 -164.5 -156.5 0.054 0.052 -0.005
H -110.9 680.9 345.9 0.022 0.013 0.015
H -222.3 717.2 213.9 -0.005 0.010 -0.004
H -265.2 596.3 335.1 -0.005 -0.005 -0.001
H -22.5 355.2 -59.8 -0.003 0.004 -0.009
H 82.2 231.7 200.2 0.007 -0.003 0.004
H 332.8 -86.7 43.7 0.008 -0.002 0.005
H 283.7 -7.2 -107.8 0.021 0.017 0.003
H 188.5 -259.9 146.8 -0.203 -0.252 -0.012
H 23.1 -440.3 107.8 0.539 2.897 -2.774
H -138.6 -483.3 -301.0 -0.003 0.004 0.001
H -264.3 -384.1 -222.9 -0.001 0.004 -0.005
H -265.1 -560.7 -203.0 0.035 0.031 0.009
H -75.3 -265.8 -270.8 0.017 0.077 -0.067
H 87.4 -86.5 -230.2 0.000 -0.005 0.010

CC(=O)O/N=C\O

Energy above the relaxed shape: 15 zJ

12
positions, forces
C 72.6 -178.8 23.2 -1.059 0.328 -0.210
C -64.3 -118.3 5.5 -1.882 -1.505 0.708
O -167.6 -180.7 4.7 1.054 0.310 -0.139
O -78.0 16.9 -6.6 1.295 0.044 -0.095
N 49.5 82.5 -7.1 -1.134 2.836 -0.187
C 23.9 209.7 -19.6 -0.829 -1.987 -0.114
O -96.1 268.8 -32.2 -0.518 -2.238 0.209
H 120.9 -138.5 111.3 0.190 0.136 0.059
H 130.3 -153.6 -63.9 0.780 0.098 -0.356
H 59.9 -286.1 30.8 -0.077 -0.010 0.056
H 106.0 277.2 -23.7 0.805 0.476 0.072
H -164.0 195.8 -30.4 1.373 1.508 -0.006

N#Cc1ccc(C(=C=O)CN)cc1

Energy above the relaxed shape: 61 zJ

21
positions, forces
N -493.8 -162.9 51.8 0.091 0.017 0.005
C -387.0 -119.0 42.0 -0.217 0.015 -0.035
C -255.1 -64.6 29.7 -0.668 -0.123 -0.006
C -145.0 -136.3 76.3 -3.797 -0.141 -0.329
C -25.6 -77.8 60.2 8.425 -5.574 3.699
C 3.5 41.7 5.2 -0.854 3.298 -1.699
C 139.1 96.2 -6.4 0.009 -0.290 0.146
C 157.3 221.0 -46.0 -0.129 -0.171 0.053
O 176.1 330.3 -80.1 0.052 0.107 -0.035
C 263.4 13.4 23.0 0.006 -0.027 -0.017
N 290.9 -95.0 -69.9 0.034 0.037 -0.038
C -108.3 112.4 -41.5 -0.083 0.679 -0.350
C -235.9 60.7 -29.3 0.024 -0.028 0.021
H -159.7 -232.8 122.4 0.324 0.058 -0.006
H 66.3 -140.5 102.4 -3.089 2.135 -1.434
H 254.3 -28.7 123.1 -0.010 -0.009 0.001
H 350.2 79.0 25.4 0.006 0.007 0.005
H 212.4 -158.5 -75.4 -0.041 -0.017 0.023
H 304.8 -58.4 -163.2 0.009 -0.002 0.025
H -95.2 209.2 -88.3 -0.082 0.030 -0.022
H -321.0 116.4 -65.6 -0.008 0.000 -0.003